Molecules relaxed and distorted, computed positions (Å). Atoms in the order of the SMILES, hydrogens last

N/C=C\C=C/Cc1ccccc1

Relaxed:
N1: at (3.42, 1.72, 2.69)
C2: at (2.50, 0.68, 2.77)
C3: at (1.38, 0.55, 2.04)
C4: at (0.92, 1.51, 1.05)
C5: at (-0.22, 1.46, 0.35)
C6: at (-1.27, 0.40, 0.45)
C7: at (-1.33, -0.47, -0.78)
C8: at (-2.52, -0.63, -1.49)
C9: at (-2.56, -1.44, -2.63)
C10: at (-1.42, -2.10, -3.06)
C11: at (-0.23, -1.94, -2.36)
C12: at (-0.18, -1.13, -1.23)
H13: at (3.08, 2.58, 2.30)
H14: at (3.95, 1.87, 3.53)
H15: at (2.78, -0.10, 3.46)
H16: at (0.80, -0.35, 2.19)
H17: at (1.58, 2.35, 0.84)
H18: at (-0.41, 2.24, -0.38)
H19: at (-2.25, 0.87, 0.60)
H20: at (-1.09, -0.23, 1.33)
H21: at (-3.41, -0.13, -1.16)
H22: at (-3.49, -1.56, -3.17)
H23: at (-1.45, -2.72, -3.94)
H24: at (0.67, -2.44, -2.69)
H25: at (0.75, -0.99, -0.70)

1.01 eV higher:
N1: at (3.42, 1.72, 2.69)
C2: at (2.50, 0.68, 2.77)
C3: at (1.38, 0.55, 2.04)
C4: at (0.92, 1.51, 1.05)
C5: at (-0.22, 1.46, 0.35)
C6: at (-1.27, 0.40, 0.45)
C7: at (-1.33, -0.47, -0.78)
C8: at (-2.52, -0.63, -1.49)
C9: at (-2.56, -1.44, -2.63)
C10: at (-1.42, -2.10, -3.06)
C11: at (-0.23, -1.94, -2.36)
C12: at (-0.18, -1.13, -1.23)
H13: at (3.08, 2.58, 2.30)
H14: at (3.95, 1.87, 3.53)
H15: at (2.78, -0.10, 3.46)
H16: at (0.80, -0.35, 2.19)
H17: at (1.78, 2.60, 0.78)
H18: at (-0.41, 2.24, -0.38)
H19: at (-2.25, 0.87, 0.60)
H20: at (-1.09, -0.23, 1.33)
H21: at (-3.41, -0.13, -1.16)
H22: at (-3.49, -1.56, -3.17)
H23: at (-1.45, -2.72, -3.94)
H24: at (0.67, -2.44, -2.69)
H25: at (0.75, -0.99, -0.70)

NCC(=O)/C=C/CC(=O)O

2.45 eV higher:
N1: at (1.22, 3.46, 0.15)
C2: at (0.70, 2.19, -0.10)
C3: at (0.20, 1.47, 1.12)
O4: at (0.17, 2.13, 2.26)
C5: at (-0.39, 0.24, 1.03)
C6: at (-0.55, -0.41, -0.17)
C7: at (-1.10, -1.86, -0.21)
C8: at (-0.16, -2.78, -0.99)
O9: at (0.74, -2.57, -1.55)
O10: at (-0.66, -4.21, -0.91)
H11: at (0.63, 4.00, 0.79)
H12: at (2.12, 3.28, 0.74)
H13: at (-0.12, 2.19, -0.72)
H14: at (1.44, 1.53, -0.64)
H15: at (-0.88, -0.21, 1.86)
H16: at (-0.10, -0.02, -1.06)
H17: at (-2.16, -1.83, -0.83)
H18: at (-1.44, -2.24, 0.71)
H19: at (-0.14, -4.89, -1.35)

Relaxed:
N1: at (1.32, 3.51, 0.14)
C2: at (0.73, 2.22, -0.10)
C3: at (0.16, 1.53, 1.14)
O4: at (0.18, 2.08, 2.22)
C5: at (-0.43, 0.18, 1.01)
C6: at (-0.49, -0.51, -0.13)
C7: at (-1.11, -1.86, -0.24)
C8: at (-0.22, -2.83, -0.98)
O9: at (0.79, -2.55, -1.57)
O10: at (-0.70, -4.08, -0.92)
H11: at (0.66, 4.09, 0.64)
H12: at (2.11, 3.41, 0.76)
H13: at (-0.08, 2.32, -0.83)
H14: at (1.47, 1.56, -0.56)
H15: at (-0.81, -0.24, 1.94)
H16: at (-0.09, -0.09, -1.05)
H17: at (-2.04, -1.82, -0.80)
H18: at (-1.35, -2.28, 0.74)
H19: at (-0.10, -4.64, -1.42)

COC(=O)/N=C/C=C/C1CC1

Relaxed:
C1: at (4.68, 1.17, -2.26)
O2: at (3.46, 0.43, -2.23)
C3: at (2.58, 0.86, -1.33)
O4: at (2.77, 1.81, -0.60)
N5: at (1.42, 0.06, -1.40)
C6: at (0.63, 0.21, -0.39)
C7: at (-0.62, -0.52, -0.31)
C8: at (-1.43, -0.36, 0.74)
C9: at (-2.72, -1.04, 0.92)
C10: at (-3.15, -1.41, 2.33)
C11: at (-3.84, -0.29, 1.62)
H12: at (5.28, 0.71, -3.04)
H13: at (4.49, 2.21, -2.48)
H14: at (5.18, 1.10, -1.30)
H15: at (0.88, 0.89, 0.42)
H16: at (-0.86, -1.20, -1.12)
H17: at (-1.14, 0.33, 1.53)
H18: at (-3.00, -1.72, 0.13)
H19: at (-3.68, -2.34, 2.44)
H20: at (-2.47, -1.16, 3.13)
H21: at (-4.84, -0.46, 1.25)
H22: at (-3.63, 0.72, 1.94)

0.16 eV higher:
C1: at (4.67, 1.19, -2.27)
O2: at (3.49, 0.42, -2.23)
C3: at (2.61, 0.85, -1.32)
O4: at (2.78, 1.81, -0.59)
N5: at (1.43, 0.05, -1.40)
C6: at (0.63, 0.20, -0.38)
C7: at (-0.62, -0.53, -0.29)
C8: at (-1.44, -0.36, 0.75)
C9: at (-2.73, -1.05, 0.92)
C10: at (-3.12, -1.40, 2.32)
C11: at (-3.82, -0.30, 1.60)
H12: at (5.28, 0.72, -3.03)
H13: at (4.51, 2.20, -2.50)
H14: at (5.16, 1.09, -1.29)
H15: at (0.85, 0.89, 0.43)
H16: at (-0.82, -1.20, -1.08)
H17: at (-1.14, 0.34, 1.49)
H18: at (-2.99, -1.70, 0.13)
H19: at (-3.68, -2.33, 2.40)
H20: at (-2.46, -1.15, 3.14)
H21: at (-4.86, -0.44, 1.25)
H22: at (-3.60, 0.70, 1.92)

Cc1ccc([C@H]2C(=O)OC[C@H]2C)cc1

Relaxed:
C1: at (-3.41, 0.05, 2.70)
C2: at (-2.34, 0.13, 1.65)
C3: at (-1.24, 0.96, 1.80)
C4: at (-0.26, 1.05, 0.81)
C5: at (-0.37, 0.31, -0.36)
C6: at (0.68, 0.31, -1.43)
C7: at (1.57, 1.55, -1.50)
O8: at (1.31, 2.68, -1.23)
O9: at (2.79, 1.19, -1.98)
C10: at (2.82, -0.23, -2.24)
C11: at (1.72, -0.82, -1.37)
C12: at (2.21, -1.10, 0.04)
C13: at (-1.48, -0.52, -0.52)
C14: at (-2.45, -0.61, 0.47)
H15: at (-3.00, 0.25, 3.69)
H16: at (-3.88, -0.93, 2.72)
H17: at (-4.19, 0.79, 2.52)
H18: at (-1.13, 1.54, 2.70)
H19: at (0.58, 1.72, 0.95)
H20: at (0.19, 0.26, -2.41)
H21: at (2.63, -0.38, -3.30)
H22: at (3.81, -0.58, -1.99)
H23: at (1.32, -1.74, -1.81)
H24: at (1.40, -1.45, 0.68)
H25: at (2.63, -0.20, 0.50)
H26: at (2.99, -1.86, 0.03)
H27: at (-1.59, -1.10, -1.43)
H28: at (-3.30, -1.26, 0.32)

0.60 eV higher:
C1: at (-3.41, 0.07, 2.67)
C2: at (-2.34, 0.14, 1.61)
C3: at (-1.24, 0.90, 1.78)
C4: at (-0.24, 1.03, 0.80)
C5: at (-0.36, 0.32, -0.34)
C6: at (0.72, 0.31, -1.45)
C7: at (1.56, 1.58, -1.53)
O8: at (1.30, 2.68, -1.25)
O9: at (2.80, 1.18, -1.95)
C10: at (2.81, -0.24, -2.21)
C11: at (1.75, -0.81, -1.38)
C12: at (2.19, -1.11, 0.08)
C13: at (-1.50, -0.52, -0.52)
C14: at (-2.46, -0.59, 0.48)
H15: at (-2.98, 0.27, 3.69)
H16: at (-3.88, -0.95, 2.71)
H17: at (-4.20, 0.79, 2.53)
H18: at (-1.12, 1.53, 2.71)
H19: at (0.59, 1.75, 0.96)
H20: at (0.20, 0.24, -2.39)
H21: at (2.61, -0.42, -3.30)
H22: at (3.82, -0.61, -1.98)
H23: at (1.35, -1.71, -1.85)
H24: at (1.41, -1.44, 0.64)
H25: at (2.63, -0.22, 0.50)
H26: at (2.96, -1.88, 0.03)
H27: at (-1.60, -1.10, -1.43)
H28: at (-3.31, -1.29, 0.31)

O=C[C@@H]1CC[C@@H](CF)CC1

Relaxed:
O1: at (0.86, 1.10, -3.49)
C2: at (0.08, 1.47, -2.65)
C3: at (0.12, 1.04, -1.20)
C4: at (1.27, 0.09, -0.90)
C5: at (1.26, -0.32, 0.57)
C6: at (-0.08, -0.93, 0.97)
C7: at (-0.05, -1.31, 2.43)
F8: at (-1.24, -1.93, 2.79)
C9: at (-1.22, 0.03, 0.67)
C10: at (-1.23, 0.43, -0.81)
H11: at (-0.75, 2.15, -2.91)
H12: at (0.24, 1.97, -0.62)
H13: at (1.17, -0.79, -1.53)
H14: at (2.22, 0.56, -1.17)
H15: at (2.07, -1.03, 0.76)
H16: at (1.45, 0.56, 1.19)
H17: at (-0.23, -1.85, 0.39)
H18: at (0.06, -0.43, 3.06)
H19: at (0.76, -2.01, 2.64)
H20: at (-2.18, -0.42, 0.94)
H21: at (-1.11, 0.93, 1.28)
H22: at (-1.41, -0.45, -1.42)
H23: at (-2.04, 1.14, -1.00)

1.12 eV higher:
O1: at (0.87, 1.12, -3.44)
C2: at (0.03, 1.45, -2.71)
C3: at (0.15, 1.02, -1.23)
C4: at (1.29, 0.14, -0.91)
C5: at (1.30, -0.34, 0.56)
C6: at (-0.08, -0.96, 0.97)
C7: at (-0.04, -1.32, 2.40)
F8: at (-1.22, -1.94, 2.77)
C9: at (-1.22, 0.04, 0.61)
C10: at (-1.18, 0.47, -0.87)
H11: at (-0.71, 2.15, -2.93)
H12: at (0.16, 1.99, -0.58)
H13: at (1.18, -0.79, -1.58)
H14: at (2.22, 0.54, -1.13)
H15: at (2.07, -1.00, 0.78)
H16: at (1.40, 0.59, 1.27)
H17: at (-0.25, -1.82, 0.41)
H18: at (0.04, -0.41, 3.07)
H19: at (0.71, -1.97, 2.66)
H20: at (-2.22, -0.37, 0.91)
H21: at (-1.10, 0.92, 1.30)
H22: at (-1.42, -0.44, -1.48)
H23: at (-2.07, 1.09, -0.99)

Cc1ccc(COC(=S)CCO)cc1

Relaxed:
C1: at (3.60, -1.63, 1.26)
C2: at (2.55, -0.62, 0.87)
C3: at (1.39, -0.47, 1.63)
C4: at (0.42, 0.46, 1.28)
C5: at (0.59, 1.25, 0.14)
C6: at (-0.47, 2.25, -0.24)
O7: at (-1.77, 1.62, -0.26)
C8: at (-2.10, 0.86, -1.30)
S9: at (-1.22, 0.68, -2.67)
C10: at (-3.36, 0.11, -1.02)
C11: at (-3.05, -1.36, -0.71)
O12: at (-2.25, -1.51, 0.44)
C13: at (1.73, 1.10, -0.62)
C14: at (2.71, 0.18, -0.26)
H15: at (3.17, -2.63, 1.35)
H16: at (4.03, -1.38, 2.23)
H17: at (4.40, -1.67, 0.53)
H18: at (1.25, -1.08, 2.51)
H19: at (-0.47, 0.56, 1.88)
H20: at (-0.57, 3.03, 0.51)
H21: at (-0.26, 2.69, -1.22)
H22: at (-4.00, 0.15, -1.90)
H23: at (-3.88, 0.56, -0.17)
H24: at (-2.57, -1.81, -1.59)
H25: at (-3.98, -1.89, -0.51)
H26: at (-1.35, -1.22, 0.24)
H27: at (1.86, 1.69, -1.52)
H28: at (3.60, 0.07, -0.87)

2.35 eV higher:
C1: at (3.59, -1.65, 1.21)
C2: at (2.55, -0.63, 0.85)
C3: at (1.38, -0.36, 1.69)
C4: at (0.46, 0.40, 1.31)
C5: at (0.62, 1.22, 0.13)
C6: at (-0.41, 2.21, -0.23)
O7: at (-1.74, 1.65, -0.32)
C8: at (-2.12, 0.93, -1.25)
S9: at (-1.27, 0.63, -2.67)
C10: at (-3.34, 0.15, -1.00)
C11: at (-3.11, -1.36, -0.72)
O12: at (-2.28, -1.53, 0.46)
C13: at (1.71, 1.19, -0.60)
C14: at (2.67, 0.25, -0.29)
H15: at (3.16, -2.65, 1.30)
H16: at (4.00, -1.35, 2.25)
H17: at (4.42, -1.66, 0.57)
H18: at (1.33, -1.10, 2.53)
H19: at (-0.38, 0.51, 1.85)
H20: at (-0.62, 3.03, 0.54)
H21: at (-0.29, 2.61, -1.25)
H22: at (-4.03, 0.20, -1.98)
H23: at (-3.83, 0.51, -0.16)
H24: at (-2.52, -1.80, -1.59)
H25: at (-3.96, -1.92, -0.55)
H26: at (-1.35, -1.21, 0.14)
H27: at (1.82, 1.68, -1.52)
H28: at (3.64, 0.10, -0.87)